**Conformers of O/C(=C/C(F)F)CF (calculated, isolated molecules, atoms numbered as in the SMILES, hydrogens last, ±0.004 eV)**

conformer: shape | energy above the lowest (eV)
1: H9-O1-C2-C3 179°; C2-C3-C4-F5 -114°; O1-C2-C7-F8 2° | 0.000
2: H9-O1-C2-C3 1°; C2-C3-C4-F5 -122°; O1-C2-C7-F8 -177° | 0.017
3: H9-O1-C2-C3 -6°; C2-C3-C4-F5 114°; O1-C2-C7-F8 -73° | 0.031
4: H9-O1-C2-C3 163°; C2-C3-C4-F5 -53°; O1-C2-C7-F8 145° | 0.182